Enthalpies of homolysis of CC(=O)CC(=O)C=CCC(C)(C)C, computed (gas phase, 298.15 K, ±2 kJ/mol)

bond: radicals formed; enthalpy of homolysis (kJ/mol)
- C-C: [CH3] + CC(C)(C)CC=CC(=O)C[C]=O; 361
- C-C: C[C]=O + [CH2]C(=O)C=CCC(C)(C)C; 328
- C-C: [CH2]C(C)=O + CC(C)(C)CC=C[C]=O; 328
- C-C: CC(=O)C[C]=O + [CH]=CCC(C)(C)C; 416
- C-C: [CH]=CC(=O)CC(C)=O + [CH2]C(C)(C)C; 433
- C-C: [CH2]C=CC(=O)CC(C)=O + C[C](C)C; 298
- C-C: C[C](C)CC=CC(=O)CC(C)=O + [CH3]; 367
- C-H: [CH2]C(=O)CC(=O)C=CCC(C)(C)C + [H]; 402
- C-H: CC(=O)[CH]C(=O)C=CCC(C)(C)C + [H]; 391
- C-H: CC(=O)CC(=O)[C]=CCC(C)(C)C + [H]; 469
- C-H: CC(=O)CC(=O)C=[C]CC(C)(C)C + [H]; 447
- C-H: CC(=O)CC(=O)C=C[CH]C(C)(C)C + [H]; 347
- C-H: [CH2]C(C)(C)CC=CC(=O)CC(C)=O + [H]; 430